Calculated bonds broken and formed (isolated molecules, 298.15 K, bond dissociation enthalpies in kcal/mol, ±0.5 kcal/mol)

CP(C)C1CCCOC1 + Cl → ClC1CCCOC1 + CPC; broken C-P in CP(C)C1CCCOC1 72.4, Cl-H in Cl 103.0; formed C-Cl in ClC1CCCOC1 86.8, P-H in CPC 80.1; ΔH 175.4 - 166.9 = 8.5 kcal/mol